**Enthalpies of homolysis (calculated, isolated molecules, 298.15 K, ±0.02 eV)**

CC(=O)OC(O)CCCl:

bond: radicals formed, enthalpy of homolysis (eV)
C-C: methyl radical ([CH3]) + O=[C]OC(O)CCCl, 4.140
C-O: acetyl radical (C[C]=O) + [O]C(O)CCCl, 4.339
C-O: CC([O])=O + O[CH]CCCl, 4.075
C-O: CC(=O)O[CH]CCCl + hydroxyl radical ([OH]), 4.465
C-C: CC(=O)O[CH]O + [CH2]CCl, 3.963
C-C: [CH2]C(O)OC(C)=O + [CH2]Cl, 3.951
C-Cl: [CH2]CC(O)OC(C)=O + chlorine atom ([Cl]), 3.691
C-H: [CH2]C(=O)OC(O)CCCl + hydrogen atom ([H]), 4.273
C-H: CC(=O)O[C](O)CCCl + hydrogen atom ([H]), 4.252
O-H: CC(=O)OC([O])CCCl + hydrogen atom ([H]), 4.730
C-H: CC(=O)OC(O)[CH]CCl + hydrogen atom ([H]), 4.390
C-H: CC(=O)OC(O)C[CH]Cl + hydrogen atom ([H]), 4.257

C#CC=COC(C=C)C(F)F:

C-C: [C]#C + [CH]=COC(C=C)C(F)F, 6.078
C-O: [CH]=CC#C + C=CC([O])C(F)F, 4.523
C-O: C#CC=C[O] + C=C[CH]C(F)F, 1.913
C-C: C#CC=CO[CH]C(F)F + vinyl radical ([CH]=C), 4.290
C-C: C#CC=CO[CH]C=C + F[CH]F, 3.326
C-F: C#CC=COC([CH]F)C=C + fluorine atom ([F]), 5.237
C-H: [C]#CC=COC(C=C)C(F)F + hydrogen atom ([H]), 5.495
C-H: C#C[C]=COC(C=C)C(F)F + hydrogen atom ([H]), 4.440
C-H: C#CC=[C]OC(C=C)C(F)F + hydrogen atom ([H]), 4.782
C-H: C#CC=CO[C](C=C)C(F)F + hydrogen atom ([H]), 3.721
C-H: C#CC=COC([C]=C)C(F)F + hydrogen atom ([H]), 4.780
C-H: [CH]=CC(OC=CC#C)C(F)F + hydrogen atom ([H]), 4.865
C-H: C#CC=COC(C=C)[C](F)F + hydrogen atom ([H]), 4.461

N#CCC1CC(=O)NC1=O:

C-C: [C]#N + [CH2]C1CC(=O)NC1=O, 5.197
C-C: [CH2]C#N + O=C1[CH]CC(=O)N1, 3.308
C-H: N#C[CH]C1CC(=O)NC1=O + hydrogen atom ([H]), 4.059
C-H: N#CC[C]1CC(=O)NC1=O + hydrogen atom ([H]), 4.008
C-H: N#CCC1[CH]C(=O)NC1=O + hydrogen atom ([H]), 4.157
N-H: N#CCC1CC(=O)[N]C1=O + hydrogen atom ([H]), 5.341